Computed bond lengths and angles (isolated molecules, atoms numbered as in the SMILES, hydrogens last)

c1ncc(O[C@H]2CCCC[C@@H]3NCCC[C@H]32)nn1

| bond | length (Å) |
| --- | --- |
| C1:N2 | 1.352 |
| N2:C3 | 1.309 |
| C3:C4 | 1.413 |
| C4-O5 | 1.332 |
| O5-C6 | 1.454 |
| C6-C7 | 1.522 |
| C7-C8 | 1.530 |
| C8-C9 | 1.525 |
| C9-C10 | 1.527 |
| C10-C11 | 1.529 |
| C11-N12 | 1.463 |
| N12-C13 | 1.460 |
| C13-C14 | 1.525 |
| C14-C15 | 1.526 |
| C15-C16 | 1.529 |
| C4:N17 | 1.316 |
| N17:N18 | 1.347 |
| N18:C1 | 1.315 |
| C16-C6 | 1.535 |
| C16-C11 | 1.538 |

| angle | value (degrees) |
| --- | --- |
| N2-C1-N18 | 126.8 |
| C1-N2-C3 | 114.8 |
| N2-C3-C4 | 120.3 |
| C3-C4-O5 | 116.9 |
| C3-C4-N17 | 121.8 |
| O5-C4-N17 | 121.3 |
| C4-O5-C6 | 117.6 |
| O5-C6-C7 | 105.6 |
| O5-C6-C16 | 110.7 |
| C7-C6-C16 | 116.4 |
| C6-C7-C8 | 112.0 |
| C7-C8-C9 | 115.9 |
| C8-C9-C10 | 115.5 |
| C9-C10-C11 | 112.5 |

CS[C@H]1CSCC[C@H]1F

| bond | length (Å) |
| --- | --- |
| C1-S2 | 1.804 |
| S2-C3 | 1.815 |
| C3-C4 | 1.527 |
| C4-S5 | 1.805 |
| S5-C6 | 1.807 |
| C6-C7 | 1.524 |
| C7-C8 | 1.511 |
| C8-F9 | 1.392 |
| C8-C3 | 1.522 |

| angle | value (degrees) |
| --- | --- |
| C1-S2-C3 | 99.6 |
| S2-C3-C4 | 109.9 |
| S2-C3-C8 | 113.9 |
| C4-C3-C8 | 109.5 |
| C3-C4-S5 | 112.6 |
| C4-S5-C6 | 96.9 |
| S5-C6-C7 | 112.4 |
| C6-C7-C8 | 111.1 |
| C7-C8-F9 | 108.9 |
| C7-C8-C3 | 114.3 |
| F9-C8-C3 | 109.1 |